**Deprotonation enthalpies of CC(CC#N)CC(F)(F)F (computed, isolated molecules, 298.15 K, machine-learned potential, ±2 kJ/mol)**

ion formed: atom, deprotonation enthalpy (kJ/mol)
- CC([CH-]C#N)CC(F)(F)F: C, 1534.0